## Calculated conformers (isolated molecules, atoms numbered as in the SMILES, hydrogens last, ±0.1 kcal/mol)

### C[Si](C)(C)N(C(=O)[C@H]1[C@H]2CCCC[C@@H]2[C@@H]1NO)[Si](C)(C)C

conformer,shape,ΔE (kcal/mol)
1,C1-Si2-N5-C6 1°; Si2-N5-C6-O7 136°; N5-C6-C8-C9 -128°; C14-C15-N16-O17 88°; C15-N16-O17-H44 -120°; C8 on C9 equatorial; C15 on C14 equatorial,0.00
2,C1-Si2-N5-C6 71°; Si2-N5-C6-O7 -3°; N5-C6-C8-C9 96°; C14-C15-N16-O17 -178°; C15-N16-O17-H44 130°,1.28
3,C1-Si2-N5-C6 165°; Si2-N5-C6-O7 14°; N5-C6-C8-C9 95°; C14-C15-N16-O17 -177°; C15-N16-O17-H44 130°,1.51
4,C1-Si2-N5-C6 -110°; Si2-N5-C6-O7 -143°; N5-C6-C8-C9 125°; C14-C15-N16-O17 86°; C15-N16-O17-H44 -120°,2.25
5,C1-Si2-N5-C6 71°; Si2-N5-C6-O7 -3°; N5-C6-C8-C9 96°; C14-C15-N16-O17 -173°; C15-N16-O17-H44 -50°,3.39

### CO[C@](O)([SiH3])C[C@H]1CO1

conformer,shape,ΔE (kcal/mol)
1,C1-O2-C3-O4 61°; O2-C3-O4-H13 78°; O2-C3-C6-C7 -53°; C3-C6-C7-C8 -132°; hydrogen bond O4-H···O9 1.98 Å,0.00
2,C1-O2-C3-O4 65°; O2-C3-O4-H13 67°; O2-C3-C6-C7 64°; C3-C6-C7-C8 98°,2.07
3,C1-O2-C3-O4 -64°; O2-C3-O4-H13 -62°; O2-C3-C6-C7 170°; C3-C6-C7-C8 -147°,2.13
4,C1-O2-C3-O4 -62°; O2-C3-O4-H13 -60°; O2-C3-C6-C7 57°; C3-C6-C7-C8 97°,2.42
5,C1-O2-C3-O4 65°; O2-C3-O4-H13 58°; O2-C3-C6-C7 180°; C3-C6-C7-C8 -153°,2.54

### CO[C@](O)([SiH3])C[C@@H]1CO1

conformer,shape,ΔE (kcal/mol)
1,C1-O2-C3-O4 62°; O2-C3-O4-H13 76°; O2-C3-C6-C7 -65°; C3-C6-C7-C8 36°; hydrogen bond O4-H···O9 1.87 Å,0.00
2,C1-O2-C3-O4 66°; O2-C3-O4-H13 64°; O2-C3-C6-C7 63°; C3-C6-C7-C8 145°,0.52
3,C1-O2-C3-O4 -61°; O2-C3-O4-H13 -64°; O2-C3-C6-C7 58°; C3-C6-C7-C8 143°,0.79
4,C1-O2-C3-O4 62°; O2-C3-O4-H13 88°; O2-C3-C6-C7 -160°; C3-C6-C7-C8 143°; hydrogen bond O4-H···O9 2.15 Å,1.13
5,C1-O2-C3-O4 -66°; O2-C3-O4-H13 -58°; O2-C3-C6-C7 173°; C3-C6-C7-C8 -97°,1.99

### CSCC(=O)N(c1cncnn1)[C@H](S)c1cc(Cl)ccc1/C=N/O

conformer,shape,ΔE (kcal/mol)
1,C1-S2-C3-C4 -56°; S2-C3-C4-O5 110°; C3-C4-N6-C7 -1°; C4-N6-C7-C8 121°; C4-N6-C13-S14 -81°,0.00
2,C1-S2-C3-C4 150°; S2-C3-C4-O5 113°; C3-C4-N6-C7 2°; C4-N6-C7-C8 123°; C4-N6-C13-S14 -82°,2.14
3,C1-S2-C3-C4 -70°; S2-C3-C4-O5 11°; C3-C4-N6-C7 4°; C4-N6-C7-C8 123°; C4-N6-C13-S14 -84°,3.24
4,C1-S2-C3-C4 -65°; S2-C3-C4-O5 -23°; C3-C4-N6-C7 -12°; C4-N6-C7-C8 -60°; C4-N6-C13-S14 -86°,4.37
5,C1-S2-C3-C4 -75°; S2-C3-C4-O5 77°; C3-C4-N6-C7 161°; C4-N6-C7-C8 45°; C4-N6-C13-S14 73°,5.03

### CSCC(=O)N(c1cncnn1)[C@H](S)c1cc(Cl)ccc1/C=N\O

conformer,shape,ΔE (kcal/mol)
1,C1-S2-C3-C4 -56°; S2-C3-C4-O5 116°; C3-C4-N6-C7 -8°; C4-N6-C7-C8 -56°; C4-N6-C13-S14 -86°,0.00
2,C1-S2-C3-C4 -61°; S2-C3-C4-O5 111°; C3-C4-N6-C7 -2°; C4-N6-C7-C8 136°; C4-N6-C13-S14 -89°,5.47
3,C1-S2-C3-C4 -70°; S2-C3-C4-O5 13°; C3-C4-N6-C7 0°; C4-N6-C7-C8 103°; C4-N6-C13-S14 -162°,5.90
4,C1-S2-C3-C4 -150°; S2-C3-C4-O5 -123°; C3-C4-N6-C7 12°; C4-N6-C7-C8 -133°; C4-N6-C13-S14 51°,6.54

### FC(F)Cc1ccsc1

conformer,shape,ΔE (kcal/mol)
1,F1-C2-C4-C5 -176°; C2-C4-C5-C6 -71°,0.00
2,F1-C2-C4-C5 59°; C2-C4-C5-C6 -77°,0.91